**Calculated conformers (isolated molecules, atoms numbered as in the SMILES, hydrogens last, from a machine-learned potential, ±0.004 eV)**

C#CCO[C@]1(C(=O)O)CCC[C@H](C(=O)[C@@H]2CCCN2)C1:

conformer	shape	energy above the lowest (eV)
1	C2-C3-O4-C5 173°; C3-O4-C5-C6 -60°; O4-C5-C6-O7 120°; C5-C6-O8-H24 178°; C11-C12-C13-O14 -44°; O4 on C5 equatorial; C6 on C5 axial; C13 on C12 equatorial; hydrogen bond N19-H···O14 2.15 Å	0.000
2	C2-C3-O4-C5 -162°; C3-O4-C5-C6 78°; O4-C5-C6-O7 -162°; C5-C6-O8-H24 -4°; C11-C12-C13-O14 -7°; O4 on C5 axial; C6 on C5 equatorial; C13 on C12 axial; hydrogen bond O8-H···O4 1.97 Å	0.026
3	C2-C3-O4-C5 60°; C3-O4-C5-C6 -88°; O4-C5-C6-O7 157°; C5-C6-O8-H24 11°; C11-C12-C13-O14 -80°; O4 on C5 equatorial; C6 on C5 axial; C13 on C12 equatorial; hydrogen bond O8-H···O4 1.98 Å	0.034
4	C2-C3-O4-C5 -91°; C3-O4-C5-C6 57°; O4-C5-C6-O7 92°; C5-C6-O8-H24 174°; C11-C12-C13-O14 11°; O4 on C5 equatorial; C6 on C5 axial; C13 on C12 equatorial; hydrogen bond N19-H···O14 2.14 Å	0.069
5	C2-C3-O4-C5 93°; C3-O4-C5-C6 71°; O4-C5-C6-O7 -152°; C5-C6-O8-H24 -6°; C11-C12-C13-O14 -69°; O4 on C5 equatorial; C6 on C5 axial; C13 on C12 equatorial; hydrogen bond O8-H···O4 2.00 Å	0.082

C#CCO[C@]1(C(=O)O)CCC[C@@H](C(=O)[C@@H]2CCCN2)C1:

conformer	shape	energy above the lowest (eV)
1	C2-C3-O4-C5 -97°; C3-O4-C5-C6 -62°; O4-C5-C6-O7 156°; C5-C6-O8-H24 -176°; C11-C12-C13-O14 125°; O4 on C5 axial; C6 on C5 equatorial; C13 on C12 equatorial; hydrogen bond N19-H···O14 2.19 Å	0.000
2	C2-C3-O4-C5 -170°; C3-O4-C5-C6 65°; O4-C5-C6-O7 -149°; C5-C6-O8-H24 176°; C11-C12-C13-O14 77°; O4 on C5 axial; C6 on C5 equatorial; C13 on C12 equatorial	0.004
3	C2-C3-O4-C5 -101°; C3-O4-C5-C6 -64°; O4-C5-C6-O7 -4°; C5-C6-O8-H24 178°; C11-C12-C13-O14 70°; O4 on C5 axial; C6 on C5 equatorial; C13 on C12 equatorial	0.021
4	C2-C3-O4-C5 -166°; C3-O4-C5-C6 75°; O4-C5-C6-O7 -159°; C5-C6-O8-H24 -4°; C11-C12-C13-O14 -2°; O4 on C5 axial; C6 on C5 equatorial; C13 on C12 equatorial; hydrogen bond O8-H···O4 2.00 Å; hydrogen bond N19-H···O14 2.21 Å	0.062
5	C2-C3-O4-C5 179°; C3-O4-C5-C6 -69°; O4-C5-C6-O7 -1°; C5-C6-O8-H24 179°; C11-C12-C13-O14 114°; O4 on C5 axial; C6 on C5 equatorial; C13 on C12 equatorial	0.133

O=C(O)C/C=C/C=N/c1ccncc1:

conformer	shape	energy above the lowest (eV)
1	O1-C2-O3-H15 0°; O1-C2-C4-C5 14°; C2-C4-C5-C6 132°; C5-C6-C7-N8 -179°; C7-N8-C9-C10 50°	0.000
2	O1-C2-O3-H15 0°; O1-C2-C4-C5 -10°; C2-C4-C5-C6 -131°; C5-C6-C7-N8 -179°; C7-N8-C9-C10 49°	0.003
3	O1-C2-O3-H15 0°; O1-C2-C4-C5 127°; C2-C4-C5-C6 -119°; C5-C6-C7-N8 -179°; C7-N8-C9-C10 -135°	0.027
4	O1-C2-O3-H15 0°; O1-C2-C4-C5 2°; C2-C4-C5-C6 128°; C5-C6-C7-N8 -10°; C7-N8-C9-C10 135°	0.130

O=C(O)C/C=C/C=N\c1ccncc1:

conformer	shape	energy above the lowest (eV)
1	O1-C2-O3-H15 0°; O1-C2-C4-C5 11°; C2-C4-C5-C6 132°; C5-C6-C7-N8 -179°; C7-N8-C9-C10 -86°	0.000
2	O1-C2-O3-H15 0°; O1-C2-C4-C5 125°; C2-C4-C5-C6 -120°; C5-C6-C7-N8 -180°; C7-N8-C9-C10 85°	0.027
3	O1-C2-O3-H15 -1°; O1-C2-C4-C5 94°; C2-C4-C5-C6 0°; C5-C6-C7-N8 -177°; C7-N8-C9-C10 -94°	0.061
4	O1-C2-O3-H15 1°; O1-C2-C4-C5 26°; C2-C4-C5-C6 7°; C5-C6-C7-N8 -179°; C7-N8-C9-C10 -75°	0.070
5	O1-C2-O3-H15 0°; O1-C2-C4-C5 6°; C2-C4-C5-C6 127°; C5-C6-C7-N8 -27°; C7-N8-C9-C10 -76°	0.168

O=C(O)C/C=C\C=N/c1ccncc1:

conformer	shape	energy above the lowest (eV)
1	O1-C2-O3-H15 0°; O1-C2-C4-C5 5°; C2-C4-C5-C6 141°; C5-C6-C7-N8 179°; C7-N8-C9-C10 -106°	0.000
2	O1-C2-O3-H15 0°; O1-C2-C4-C5 7°; C2-C4-C5-C6 135°; C5-C6-C7-N8 -176°; C7-N8-C9-C10 -115°	0.003

O=C(O)C/C=C\C=N\c1ccncc1:

conformer	shape	energy above the lowest (eV)
1	O1-C2-O3-H15 180°; O1-C2-C4-C5 -103°; C2-C4-C5-C6 -95°; C5-C6-C7-N8 28°; C7-N8-C9-C10 -141°; hydrogen bond O3-H···N8 1.79 Å	0.000
2	O1-C2-O3-H15 179°; O1-C2-C4-C5 -103°; C2-C4-C5-C6 -95°; C5-C6-C7-N8 30°; C7-N8-C9-C10 -43°; hydrogen bond O3-H···N8 1.80 Å	0.021
3	O1-C2-O3-H15 0°; O1-C2-C4-C5 -9°; C2-C4-C5-C6 -144°; C5-C6-C7-N8 -180°; C7-N8-C9-C10 -48°	0.057
4	O1-C2-O3-H15 1°; O1-C2-C4-C5 10°; C2-C4-C5-C6 159°; C5-C6-C7-N8 178°; C7-N8-C9-C10 -49°	0.058